## Electron affinities of radicals, computed (isolated molecules, 298.15 K, from a machine-learned potential, ±0.4 kcal/mol)

| radical | anion | electron affinity (kcal/mol) |
| --- | --- | --- |
| [CH2]C(=O)NCOC | [CH2-]C(=O)NCOC | 40.6 |
| [CH2]C(=O)OCOC | [CH2-]C(=O)OCOC | 46.3 |
| COC[N]C(C)=O | COC[N-]C(C)=O | 65.2 |